**Enthalpies of isomers (computed, isolated molecules, 298.15 K, from a machine-learned potential, ±0.013 eV)**

C13H15NO:

isomer: enthalpy above the lowest of these (eV)
Nc1ccc(CC(=O)/C=C/C2CC2)cc1: 0.000
Nc1ccc(CC(=O)/C=C\C2CC2)cc1: 0.067

C5H2FNO:

C#Cc1nc(F)co1: 0.000
C#Cc1cc(F)on1: 0.981